**Tautomeric equilibria, calculated (isolated molecules, 298.15 K, from a machine-learned potential, ±1.2 kJ/mol)**

tautomer A,tautomer B,ΔH (A to B) (kJ/mol),ΔG (A to B) (kJ/mol),B at equilibrium (%)
OC([SiH3])=C1CC1,O=C([SiH3])C1CC1,-69,-69,>99